Conformers (computed, gas phase, atoms numbered as in the SMILES, hydrogens last, ±0.4 kJ/mol)

**CS(=O)(=O)[C@]1(C(=O)Nc2ncco2)CCOC1**

conformer	shape	relative energy (kJ/mol)
1	C1-S2-C5-C6 51°; S2-C5-C6-O7 -125°; C5-C6-N8-C9 -178°; C6-N8-C9-N10 140°; hydrogen bond N8-H···O3 2.00 Å	0.0
2	C1-S2-C5-C6 -177°; S2-C5-C6-O7 -139°; C5-C6-N8-C9 176°; C6-N8-C9-N10 177°; hydrogen bond N8-H···O3 1.92 Å	1.9
3	C1-S2-C5-C6 56°; S2-C5-C6-O7 -23°; C5-C6-N8-C9 175°; C6-N8-C9-N10 -173°; hydrogen bond N8-H···O16 2.04 Å	5.9
4	C1-S2-C5-C6 -177°; S2-C5-C6-O7 -138°; C5-C6-N8-C9 177°; C6-N8-C9-N10 -12°; hydrogen bond N8-H···O4 1.91 Å	6.2
5	C1-S2-C5-C6 54°; S2-C5-C6-O7 -126°; C5-C6-N8-C9 178°; C6-N8-C9-N10 -7°; hydrogen bond N8-H···O4 2.01 Å	8.7

**O=[N+]([O-])c1ccc(COCF)cc1**

conformer	shape	relative energy (kJ/mol)
1	O1-N2-C4-C5 1°; C6-C7-C8-O9 55°; C7-C8-O9-C10 69°; C8-O9-C10-F11 69°	0.0
2	O1-N2-C4-C5 -2°; C6-C7-C8-O9 -10°; C7-C8-O9-C10 170°; C8-O9-C10-F11 68°	0.5
3	O1-N2-C4-C5 -179°; C6-C7-C8-O9 -65°; C7-C8-O9-C10 -180°; C8-O9-C10-F11 -70°	2.2
4	O1-N2-C4-C5 0°; C6-C7-C8-O9 -137°; C7-C8-O9-C10 -129°; C8-O9-C10-F11 73°	4.0
5	O1-N2-C4-C5 180°; C6-C7-C8-O9 -38°; C7-C8-O9-C10 -73°; C8-O9-C10-F11 -176°	17.4

**O=N[C@H](CF)CC(=O)O**

conformer	shape	relative energy (kJ/mol)
1	O1-N2-C3-C4 -58°; N2-C3-C4-F5 -70°; N2-C3-C6-C7 -68°; C3-C6-C7-O8 -17°; C6-C7-O9-H15 179°	0.0
2	O1-N2-C3-C4 -121°; N2-C3-C4-F5 -73°; N2-C3-C6-C7 -174°; C3-C6-C7-O8 4°; C6-C7-O9-H15 -180°	1.2
3	O1-N2-C3-C4 -105°; N2-C3-C4-F5 67°; N2-C3-C6-C7 -71°; C3-C6-C7-O8 -6°; C6-C7-O9-H15 180°	2.0
4	O1-N2-C3-C4 -124°; N2-C3-C4-F5 69°; N2-C3-C6-C7 -175°; C3-C6-C7-O8 -88°; C6-C7-O9-H15 -178°	4.0
5	O1-N2-C3-C4 -119°; N2-C3-C4-F5 74°; N2-C3-C6-C7 60°; C3-C6-C7-O8 56°; C6-C7-O9-H15 -180°	5.2

**C=C(C)/C(O)=C\C(=O)C[C@H]1CO1**

conformer	shape	relative energy (kJ/mol)
1	C1-C2-C4-O5 -64°; C2-C4-O5-H18 1°; C4-C6-C7-O8 -2°; C6-C7-C9-C10 180°; C7-C9-C10-C11 95°	0.0
2	C1-C2-C4-O5 62°; C2-C4-O5-H18 0°; C4-C6-C7-O8 2°; C6-C7-C9-C10 68°; C7-C9-C10-C11 -150°	1.1
3	C1-C2-C4-O5 -63°; C2-C4-O5-H18 1°; C4-C6-C7-O8 -1°; C6-C7-C9-C10 117°; C7-C9-C10-C11 -151°	2.9
4	C1-C2-C4-O5 -62°; C2-C4-O5-H18 0°; C4-C6-C7-O8 -6°; C6-C7-C9-C10 -101°; C7-C9-C10-C11 -37°	3.3

**O=S(=O)(CCOc1nn[nH]n1)N[C@H]1CN[C@H]2CCNC[C@H]2C1**

conformer	shape	relative energy (kJ/mol)
1	O1-S2-C4-C5 69°; S2-C4-C5-O6 179°; C4-C5-O6-C7 178°; C5-O6-C7-N8 0°; O1-S2-N12-C13 -149°; N12 on C13 axial; C17 on C16 equatorial; C20 on C21 axial; N15 on C16 axial; C22 on C21 equatorial	0.0
2	O1-S2-C4-C5 -87°; S2-C4-C5-O6 59°; C4-C5-O6-C7 -170°; C5-O6-C7-N8 -7°; O1-S2-N12-C13 7°; N12 on C13 axial; C17 on C16 equatorial; C20 on C21 axial; N15 on C16 axial; C22 on C21 equatorial	0.3
3	O1-S2-C4-C5 86°; S2-C4-C5-O6 -69°; C4-C5-O6-C7 177°; C5-O6-C7-N8 2°; O1-S2-N12-C13 -176°; N12 on C13 axial; C17 on C16 equatorial; C20 on C21 axial; N15 on C16 axial; C22 on C21 equatorial	3.8
4	O1-S2-C4-C5 48°; S2-C4-C5-O6 -179°; C4-C5-O6-C7 -178°; C5-O6-C7-N8 3°; O1-S2-N12-C13 150°	18.0
5	O1-S2-C4-C5 -178°; S2-C4-C5-O6 -167°; C4-C5-O6-C7 -77°; C5-O6-C7-N8 3°; O1-S2-N12-C13 111°	19.3

**O=S(=O)(CCOc1nn[nH]n1)N[C@H]1CN[C@H]2CCNC[C@@H]2C1**

conformer	shape	relative energy (kJ/mol)
1	O1-S2-C4-C5 -64°; S2-C4-C5-O6 71°; C4-C5-O6-C7 -98°; C5-O6-C7-N8 -7°; O1-S2-N12-C13 -98°; N12 on C13 axial; C17 on C16 equatorial; C20 on C21 equatorial; N15 on C16 equatorial; C22 on C21 equatorial; hydrogen bond N12-H···N8 2.10 Å	0.0
2	O1-S2-C4-C5 49°; S2-C4-C5-O6 86°; C4-C5-O6-C7 -120°; C5-O6-C7-N8 -168°; O1-S2-N12-C13 141°; N12 on C13 axial; C17 on C16 equatorial; C20 on C21 equatorial; N15 on C16 equatorial; C22 on C21 equatorial	2.7
3	O1-S2-C4-C5 80°; S2-C4-C5-O6 -177°; C4-C5-O6-C7 -74°; C5-O6-C7-N8 0°; O1-S2-N12-C13 -146°; N12 on C13 axial; C17 on C16 equatorial; C20 on C21 equatorial; N15 on C16 equatorial; C22 on C21 equatorial	9.7
4	O1-S2-C4-C5 40°; S2-C4-C5-O6 66°; C4-C5-O6-C7 66°; C5-O6-C7-N8 10°; O1-S2-N12-C13 49°; N12 on C13 axial; C17 on C16 equatorial; C20 on C21 equatorial; N15 on C16 equatorial; C22 on C21 equatorial	15.4
5	O1-S2-C4-C5 74°; S2-C4-C5-O6 -64°; C4-C5-O6-C7 -73°; C5-O6-C7-N8 -178°; O1-S2-N12-C13 8°; N12 on C13 axial; C17 on C16 equatorial; C20 on C21 equatorial; N15 on C16 equatorial; C22 on C21 equatorial	24.6